Calculated geometry (gas phase, Å, at the energy minimum)

C=C(C)C[C@](N)(C#N)CN, C7H13N3:

Rotational constants (GHz): 1.685, 1.051, 0.797

23
C=C(C)C[C@](N)(C#N)CN
H -0.44 3.12 -0.30
N -0.00 -2.11 2.16
C -1.04 -1.59 1.30
C -0.55 -0.75 0.10
C 0.76 1.37 -0.52
H -1.74 -1.00 1.89
C -0.14 2.43 -1.09
H 1.03 0.13 1.19
H -0.18 -2.31 -1.17
H 0.74 -2.52 1.59
H -1.06 2.00 -1.50
H 0.36 2.99 -1.87
H 0.78 -1.02 -1.42
N 0.33 -1.57 -0.71
H 2.42 1.83 -1.73
H 0.41 -1.38 2.72
H 2.67 0.47 -0.51
H -0.46 1.08 1.22
C -1.77 -0.35 -0.65
C 2.02 1.21 -0.95
N -2.74 -0.09 -1.23
H -1.61 -2.43 0.89
C 0.21 0.50 0.58

O=C1CC[C@H](C2CC2)N1, C7H11NO:

Rotational constants (GHz): 4.135, 0.974, 0.826

20
O=C1CC[C@H](C2CC2)N1
C -0.36 1.41 0.37
C -0.45 -0.74 -1.00
H -0.27 -2.72 -2.01
H 1.31 0.15 -0.23
C -0.03 -0.54 -2.43
C 0.09 0.25 2.42
H -0.79 2.22 2.38
C 0.29 -1.83 -1.72
H 0.42 -1.57 1.52
H 0.79 0.14 -2.62
C -0.04 1.65 1.84
H 0.02 2.18 -0.30
N 0.17 -0.61 1.37
C 0.26 0.04 0.07
H -1.44 1.34 0.23
H -0.80 -0.56 -3.19
O 0.12 -0.05 3.60
H 1.32 -2.01 -1.45
H 0.92 2.15 1.97
H -1.50 -0.90 -0.82

CN[C@@H]1CC[C@](O)(S(N)(=O)=O)CC1, C7H16N2O3S:

Rotational constants (GHz): 1.392, 0.451, 0.433

29
CN[C@@H]1CC[C@](O)(S(N)(=O)=O)CC1
H -0.59 0.92 -1.19
H -3.41 0.54 -0.53
C -1.13 -1.11 -0.66
H 1.92 0.05 1.47
H -2.00 0.64 2.02
O 1.61 2.44 -1.10
C 1.16 -0.11 -0.51
C 0.96 0.14 0.97
C -3.39 0.50 0.56
C -0.03 -0.87 1.56
N 3.56 1.14 -0.31
H 3.78 2.07 0.02
H -0.19 -0.66 2.62
H -3.85 1.41 0.93
H 0.58 1.15 1.10
C -0.17 -0.09 -1.26
H 0.01 -0.30 -2.32
C -1.37 -0.85 0.82
H -2.07 -1.09 -1.21
S 2.22 1.15 -1.25
N -2.01 0.44 1.03
H 1.98 -1.47 -1.61
H -1.99 -1.67 1.21
H -0.72 -2.11 -0.78
H -3.99 -0.36 0.88
O 2.57 0.64 -2.55
H 4.34 0.68 -0.75
H 0.39 -1.87 1.49
O 1.84 -1.34 -0.66

CN[C@@H]1CC[C@@](O)(S(N)(=O)=O)CC1, C7H16N2O3S:

Rotational constants (GHz): 1.741, 0.377, 0.367

29
CN[C@@H]1CC[C@@](O)(S(N)(=O)=O)CC1
H 1.47 -2.41 0.49
C 0.54 0.06 -1.34
H 0.44 3.30 0.94
C -0.99 3.00 2.34
C -0.72 -1.05 0.53
H 0.55 -0.05 1.98
H 1.80 1.07 0.10
H -0.80 -1.97 1.11
C 0.35 -1.21 -0.54
C -0.24 1.42 0.64
H 0.95 2.15 -1.00
H 1.59 -3.38 -2.71
S -0.19 -2.57 -1.62
H 1.36 -0.09 -2.05
C -0.39 0.13 1.44
H -1.68 -0.89 0.04
H -0.70 3.93 2.83
O -1.43 -2.23 -2.23
H -1.18 0.23 2.19
N 0.94 -2.61 -2.81
C 0.85 1.23 -0.41
H -0.37 0.26 -1.90
N 0.11 2.53 1.51
H 0.51 -2.55 -3.72
O 1.60 -1.59 -0.01
H -1.21 2.27 3.12
H -1.91 3.18 1.77
H -1.20 1.61 0.12
O -0.05 -3.76 -0.82